Bonds broken and formed (computed, gas phase, 298.15 K, bond dissociation enthalpies in kcal/mol, from a machine-learned potential, ±0.5 kcal/mol)

CC(=O)C(C)(C)CC#N + hydrogen peroxide (OO) -> CC(=O)C(C)(C)CO + N#CO
Broken: C-C in CC(=O)C(C)(C)CC#N 121.9, O-O in hydrogen peroxide (OO) 50.1
Formed: C-O in CC(=O)C(C)(C)CO 96.5, C-O in N#CO 117.6
ΔH = 172.0 - 214.1 = -42.1 kcal/mol

CC(=O)C(C)(C)CCO + chloromethane (CCl) -> CC(C)(C)CCO + acetyl chloride (CC(=O)Cl)
Broken: C-C in CC(=O)C(C)(C)CCO 81.4, C-Cl in chloromethane (CCl) 83.6
Formed: C-C in CC(C)(C)CCO 86.2, C-Cl in acetyl chloride (CC(=O)Cl) 84.2
ΔH = 165.0 - 170.4 = -5.4 kcal/mol